Conformers, calculated (isolated molecules, atoms numbered as in the SMILES, hydrogens last, from a machine-learned potential, ±0.4 kJ/mol)

C#C[C@@H]1CC[C@H](C(N)=O)[C@@H](OC(C)=O)C1:

conformer: shape | relative energy (kJ/mol)
1: C5-C6-C7-N8 -98°; C6-C7-N8-H23 -18°; C6-C10-O11-C12 -118°; C10-O11-C12-C13 -175°; C2 on C3 axial; C7 on C6 equatorial; O11 on C10 equatorial; hydrogen bond N8-H···O14 2.07 Å | 0.0
2: C5-C6-C7-N8 167°; C6-C7-N8-H23 -176°; C6-C10-O11-C12 -79°; C10-O11-C12-C13 -179°; C2 on C3 equatorial; C7 on C6 axial; O11 on C10 axial | 1.4
3: C5-C6-C7-N8 115°; C6-C7-N8-H23 17°; C6-C10-O11-C12 -157°; C10-O11-C12-C13 177°; C2 on C3 axial; C7 on C6 equatorial; O11 on C10 equatorial | 5.6
4: C5-C6-C7-N8 63°; C6-C7-N8-H23 12°; C6-C10-O11-C12 -154°; C10-O11-C12-C13 -177°; C2 on C3 equatorial; C7 on C6 axial; O11 on C10 axial | 11.2

CC(C)C(=N)CS(C)(=O)=O:

1: C1-C2-C4-N5 -18°; C2-C4-C6-S7 -92°; C4-C6-S7-C8 -73° | 0.0
2: C1-C2-C4-N5 124°; C2-C4-C6-S7 110°; C4-C6-S7-C8 73° | 5.8
3: C1-C2-C4-N5 -69°; C2-C4-C6-S7 -87°; C4-C6-S7-C8 -66° | 8.8
4: C1-C2-C4-N5 106°; C2-C4-C6-S7 139°; C4-C6-S7-C8 -58°; hydrogen bond N5-H···O9 2.16 Å | 10.2
5: C1-C2-C4-N5 24°; C2-C4-C6-S7 86°; C4-C6-S7-C8 63° | 10.5

CC(C)N(C(=O)c1nnc(N[Si](C)(C)C)s1)[C@@H]1[C@@H](C)[C@H]1F:

1: C1-C2-N4-C5 -146°; C2-N4-C5-O6 -13°; N4-C5-C7-N8 -32°; N9-C10-N11-Si12 0°; C10-N11-Si12-C13 61° | 0.0
2: C1-C2-N4-C5 -128°; C2-N4-C5-O6 161°; N4-C5-C7-N8 -13°; N9-C10-N11-Si12 1°; C10-N11-Si12-C13 179° | 3.6
3: C1-C2-N4-C5 69°; C2-N4-C5-O6 -12°; N4-C5-C7-N8 -27°; N9-C10-N11-Si12 176°; C10-N11-Si12-C13 61° | 6.5
4: C1-C2-N4-C5 59°; C2-N4-C5-O6 12°; N4-C5-C7-N8 30°; N9-C10-N11-Si12 -1°; C10-N11-Si12-C13 -179° | 7.7

CC(C)N(C(=O)c1nnc(N[Si](C)(C)C)s1)[C@@H]1[C@H](C)[C@@H]1F:

1: C1-C2-N4-C5 84°; C2-N4-C5-O6 -13°; N4-C5-C7-N8 -22°; N9-C10-N11-Si12 1°; C10-N11-Si12-C13 60° | 0.0
2: C1-C2-N4-C5 -59°; C2-N4-C5-O6 -13°; N4-C5-C7-N8 -20°; N9-C10-N11-Si12 -177°; C10-N11-Si12-C13 59° | 3.2
3: C1-C2-N4-C5 -150°; C2-N4-C5-O6 -13°; N4-C5-C7-N8 -23°; N9-C10-N11-Si12 -177°; C10-N11-Si12-C13 -61° | 4.1
4: C1-C2-N4-C5 -135°; C2-N4-C5-O6 163°; N4-C5-C7-N8 -6°; N9-C10-N11-Si12 -2°; C10-N11-Si12-C13 62° | 7.1

CC(C)N(C(=O)c1nnc(N[Si](C)(C)C)s1)[C@@H]1[C@H](C)[C@H]1F:

1: C1-C2-N4-C5 88°; C2-N4-C5-O6 -12°; N4-C5-C7-N8 -19°; N9-C10-N11-Si12 2°; C10-N11-Si12-C13 -62° | 0.0
2: C1-C2-N4-C5 109°; C2-N4-C5-O6 158°; N4-C5-C7-N8 -14°; N9-C10-N11-Si12 0°; C10-N11-Si12-C13 62° | 4.2
3: C1-C2-N4-C5 109°; C2-N4-C5-O6 159°; N4-C5-C7-N8 -14°; N9-C10-N11-Si12 179°; C10-N11-Si12-C13 -62° | 8.4
4: C1-C2-N4-C5 128°; C2-N4-C5-O6 -169°; N4-C5-C7-N8 21°; N9-C10-N11-Si12 1°; C10-N11-Si12-C13 180° | 15.1

CC(=O)C[C@@H]1CC[C@H](CCO)C1=O:

1: C1-C2-C4-C5 -178°; C2-C4-C5-C6 63°; C7-C8-C9-C10 -72°; C8-C9-C10-O11 68°; C9-C10-O11-H29 -95°; hydrogen bond O11-H···O3 2.00 Å | 0.0
2: C1-C2-C4-C5 -138°; C2-C4-C5-C6 -168°; C7-C8-C9-C10 -165°; C8-C9-C10-O11 -46°; C9-C10-O11-H29 80°; hydrogen bond O11-H···O13 2.11 Å | 0.2
3: C1-C2-C4-C5 176°; C2-C4-C5-C6 66°; C7-C8-C9-C10 179°; C8-C9-C10-O11 -63°; C9-C10-O11-H29 160° | 0.8
4: C1-C2-C4-C5 175°; C2-C4-C5-C6 -73°; C7-C8-C9-C10 77°; C8-C9-C10-O11 60°; C9-C10-O11-H29 61° | 4.6
5: C1-C2-C4-C5 176°; C2-C4-C5-C6 -74°; C7-C8-C9-C10 -169°; C8-C9-C10-O11 -44°; C9-C10-O11-H29 83°; hydrogen bond O11-H···O13 2.12 Å | 5.9